**Computed electron affinities of radicals (gas phase, 298.15 K, ±0.5 kcal/mol)**

radical            anion               electron affinity (kcal/mol)
CS[C]1C(=O)NC1CCl  CS[C-]1C(=O)NC1CCl  49.3